Stool cut from silicon, H24Si18, heated, 1.5 ps at each temperature, computed

temperature (K),bonds left from before heating,pieces,outcome
300,100%,1,holds its shape
700,100%,1,bends but holds
1100,100%,1,holds its shape
1600,100%,1,holds its shape
2200,100%,1,holds its shape

Relaxed (Å):
Si -3.87 1.39 1.75
Si -2.66 -0.10 3.08
Si -2.32 2.17 0.18
Si -1.29 -1.24 1.57
Si -1.16 4.01 1.02
Si 0.69 -2.05 2.52
Si -0.67 0.51 0.14
Si 0.22 3.14 2.71
Si 0.71 4.73 -0.20
Si 1.57 -3.71 1.13
Si 1.10 1.45 1.34
Si 1.43 6.32 1.36
Si 2.75 -2.44 -0.44
Si 2.25 -0.28 2.41
Si 2.30 2.98 0.06
Si 1.99 4.70 2.95
Si 3.93 -0.99 0.95
Si 3.73 3.73 1.74
H -4.92 0.62 1.04
H -4.52 2.48 2.52
H -1.80 0.65 4.03
H -3.53 -1.01 3.86
H -2.93 2.42 -1.14
H -2.06 -2.31 0.89
H -2.02 5.16 1.41
H 0.48 -2.53 3.91
H -0.25 0.08 -1.22
H -0.42 2.72 3.98
H 0.48 5.17 -1.59
H 0.52 -4.57 0.55
H 2.53 -4.55 1.88
H 0.33 7.23 1.75
H 2.60 7.12 0.94
H 3.59 -3.24 -1.37
H 1.78 -1.65 -1.23
H 2.77 0.13 3.74
H 2.88 2.47 -1.20
H 2.25 5.15 4.33
H 4.98 -1.75 1.66
H 4.56 0.14 0.24
H 4.39 2.58 2.41
H 4.76 4.72 1.35